**Conformers (computed, gas phase, atoms numbered as in the SMILES, hydrogens last, from a machine-learned potential, ±0.004 eV)**

CCc1cnccc1CC(=O)c1ccccc1:

conformer,shape,energy above the lowest (eV)
1,C1-C2-C3-C4 -102°; C7-C8-C9-C10 -40°; C8-C9-C10-O11 109°; C9-C10-C12-C13 -179°,0.000
2,C1-C2-C3-C4 -79°; C7-C8-C9-C10 122°; C8-C9-C10-O11 116°; C9-C10-C12-C13 -9°,0.002
3,C1-C2-C3-C4 78°; C7-C8-C9-C10 -119°; C8-C9-C10-O11 -115°; C9-C10-C12-C13 15°,0.004
4,C1-C2-C3-C4 -92°; C7-C8-C9-C10 -101°; C8-C9-C10-O11 2°; C9-C10-C12-C13 180°,0.013

OB(O)/C=C/C=C\Oc1ccccc1:

conformer,shape,energy above the lowest (eV)
1,H15-O1-B2-O3 0°; O1-B2-O3-H16 178°; O1-B2-C4-C5 173°; C4-C5-C6-C7 -179°; C6-C7-O8-C9 -153°,0.000
2,H15-O1-B2-O3 0°; O1-B2-O3-H16 180°; O1-B2-C4-C5 -1°; C4-C5-C6-C7 2°; C6-C7-O8-C9 160°,0.093
3,H15-O1-B2-O3 0°; O1-B2-O3-H16 0°; O1-B2-C4-C5 -1°; C4-C5-C6-C7 -179°; C6-C7-O8-C9 -155°,0.110